# Reaction energies (calculated, isolated molecules, 298.15 K, ±3 kJ/mol)

reaction: type; heat of reaction (kJ/mol); Gibbs energy of reaction (kJ/mol)
CSc1cccc(C(=O)CC=O)c1 + methanol (CO) -> COC(O)CC(=O)c1cccc(SC)c1: addition of methanol to the carbonyl group; -60.4; -3.2
CC(=O)c1cccc(OCC(C)(C)C)c1 + methane (C) -> acetaldehyde (CC=O) + Cc1cccc(OCC(C)(C)C)c1: exchange of groups with methane; 45.6; 32.9
Cn1cncc1[N+](=O)[O-] + nitric acid (O[N+](=O)[O-]) -> Cn1cnc([N+](=O)[O-])c1[N+](=O)[O-] + water (O): nitration of the aromatic ring with nitric acid; -77.5; -72.2
CP(C)c1nc2c([nH]1)NC(C(=O)Cn1cccc1Br)C2 + hydrogen cyanide (C#N) -> CP(C)c1nc2c([nH]1)NC(C(O)(C#N)Cn1cccc1Br)C2: addition of hydrogen cyanide to the carbonyl group; -57.9; -7.0